Computed positions (Å) and forces (kJ/mol/Å, ±0.9), a distorted molecule. Atoms in the order of the SMILES, hydrogens last

CO/C=N/C(=O)COC(F)(F)F

Energy above the relaxed shape: 643.9 kJ/mol

C1: at (-3.058, 1.264, -1.020); force (-266.1, 821.4, -1612.1)
O2: at (-2.444, 0.399, -2.058); force (74.7, 110.7, 475.3)
C3: at (-1.280, 0.094, -1.467); force (311.0, -252.9, -388.6)
N4: at (-0.511, 0.393, -0.479); force (-526.7, 261.4, -27.1)
C5: at (0.793, 0.185, -0.528); force (255.3, -223.1, 479.9)
O6: at (1.573, -0.115, -1.369); force (29.4, 38.3, -128.9)
C7: at (1.209, 0.166, 1.205); force (237.2, 911.7, -813.5)
O8: at (2.471, -0.142, 1.459); force (213.5, 323.1, -88.0)
C9: at (2.646, -1.383, 1.529); force (612.4, -125.1, 745.8)
F10: at (2.182, -2.190, 0.823); force (-672.4, -547.6, -786.4)
F11: at (2.196, -1.767, 2.780); force (29.1, 4.1, 95.9)
F12: at (3.955, -1.812, 1.438); force (100.5, 229.7, 122.9)
H13: at (-4.172, 1.568, -1.628); force (313.0, -80.1, 235.1)
H14: at (-3.142, 0.890, -0.248); force (-172.2, -687.0, 1272.3)
H15: at (-2.467, 2.171, -0.937); force (-6.0, 3.6, -14.3)
H16: at (-0.806, -0.568, -2.181); force (20.1, -47.4, -31.8)
H17: at (0.864, 1.255, 1.373); force (152.6, -136.7, 30.1)
H18: at (0.518, -0.297, 1.567); force (-705.3, -603.8, 433.2)